Calculated conformers (isolated molecules, atoms numbered as in the SMILES, hydrogens last, ±0.1 kcal/mol):

CN(C)[C@@H](N)[C@H]1C[C@@H](NCn2cccc2)CCS1

conformer  shape                                                                                                                                   energy above the lowest (kcal/mol)
1          C1-N2-C4-N5 60°; N2-C4-N5-H26 -66°; N2-C4-C6-C7 -178°; C7-C8-N9-C10 -70°; C8-N9-C10-N11 -50°; C4 on C6 equatorial; N9 on C8 equatorial  0.00
2          C1-N2-C4-N5 61°; N2-C4-N5-H26 -66°; N2-C4-C6-C7 -178°; C7-C8-N9-C10 -61°; C8-N9-C10-N11 -63°; C4 on C6 equatorial; N9 on C8 equatorial  1.48
3          C1-N2-C4-N5 61°; N2-C4-N5-H26 74°; N2-C4-C6-C7 -178°; C7-C8-N9-C10 54°; C8-N9-C10-N11 59°; C4 on C6 equatorial; N9 on C8 equatorial     2.15
4          C1-N2-C4-N5 -57°; N2-C4-N5-H26 90°; N2-C4-C6-C7 53°; C7-C8-N9-C10 -71°; C8-N9-C10-N11 -166°; C4 on C6 equatorial; N9 on C8 equatorial   2.61
5          C1-N2-C4-N5 67°; N2-C4-N5-H26 -165°; N2-C4-C6-C7 49°; C7-C8-N9-C10 -70°; C8-N9-C10-N11 -46°                                             3.15

O[C@@H](c1ccccc1)[C@@H]1CC[C@@H]2CNCCS[C@@H]2C1

conformer  shape                                                                                                             energy above the lowest (kcal/mol)
1          H20-O1-C2-C3 59°; O1-C2-C3-C4 -157°; O1-C2-C9-C10 67°                                                             0.00
2          H20-O1-C2-C3 55°; O1-C2-C3-C4 31°; O1-C2-C9-C10 -59°                                                              0.44
3          H20-O1-C2-C3 -180°; O1-C2-C3-C4 -159°; O1-C2-C9-C10 71°                                                           1.14
4          H20-O1-C2-C3 61°; O1-C2-C3-C4 -133°; O1-C2-C9-C10 -177°; C2 on C9 axial; C13 on C12 equatorial; S17 on C18 axial  1.20
5          H20-O1-C2-C3 -176°; O1-C2-C3-C4 29°; O1-C2-C9-C10 -58°                                                            1.61

O[C@@H](c1ccccc1)[C@@H]1CC[C@H]2CNCCS[C@@H]2C1

conformer  shape                                                                                                                      energy above the lowest (kcal/mol)
1          H20-O1-C2-C3 51°; O1-C2-C3-C4 49°; O1-C2-C9-C10 -178°; C2 on C9 equatorial; C13 on C12 equatorial; S17 on C18 equatorial   0.00
2          H20-O1-C2-C3 54°; O1-C2-C3-C4 -145°; O1-C2-C9-C10 -61°; C2 on C9 equatorial; C13 on C12 equatorial; S17 on C18 equatorial  0.35
3          H20-O1-C2-C3 53°; O1-C2-C3-C4 -147°; O1-C2-C9-C10 -62°; C2 on C9 equatorial; C13 on C12 equatorial; S17 on C18 equatorial  0.46
4          H20-O1-C2-C3 176°; O1-C2-C3-C4 -161°; O1-C2-C9-C10 65°; C2 on C9 equatorial; C13 on C12 equatorial; S17 on C18 equatorial  1.32
5          H20-O1-C2-C3 177°; O1-C2-C3-C4 50°; O1-C2-C9-C10 -178°; C2 on C9 equatorial; C13 on C12 equatorial; S17 on C18 equatorial  1.56

O=C(O)C/C=C/OCc1cccs1

conformer  shape                                                                                     energy above the lowest (kcal/mol)
1          O1-C2-O3-H14 1°; O1-C2-C4-C5 12°; C2-C4-C5-C6 127°; C5-C6-O7-C8 3°; C6-O7-C8-C9 -74°      0.00
2          O1-C2-O3-H14 0°; O1-C2-C4-C5 14°; C2-C4-C5-C6 127°; C5-C6-O7-C8 0°; C6-O7-C8-C9 179°      0.03
3          O1-C2-O3-H14 1°; O1-C2-C4-C5 -119°; C2-C4-C5-C6 115°; C5-C6-O7-C8 -1°; C6-O7-C8-C9 -180°  0.52
4          O1-C2-O3-H14 0°; O1-C2-C4-C5 -7°; C2-C4-C5-C6 -124°; C5-C6-O7-C8 -2°; C6-O7-C8-C9 75°     0.65
5          O1-C2-O3-H14 0°; O1-C2-C4-C5 14°; C2-C4-C5-C6 124°; C5-C6-O7-C8 0°; C6-O7-C8-C9 180°      1.06